## Computed bonds broken and formed (isolated molecules, 298.15 K, bond dissociation enthalpies in kJ/mol, from a machine-learned potential, ±2 kJ/mol)

CC(=O)NCOC(=O)CC(C)C + hydrogen, [H][H] -> COC(=O)CC(C)C + acetamide, CC(N)=O; broken C-N in CC(=O)NCOC(=O)CC(C)C 414.3, H-H in hydrogen, [H][H] 435.4; formed C-H in COC(=O)CC(C)C 415.4, N-H in acetamide, CC(N)=O 466.9; ΔH 849.7 - 882.3 = -32.6 kJ/mol